## Electron affinities of radicals (calculated, isolated molecules, 298.15 K, ±1.9 kJ/mol)

radical               anion                  electron affinity (kJ/mol)
C=CCC(C)(C)C[NH]      C=CCC(C)(C)C[NH-]      91.8
C=CCC(C)(C)[NH]       C=CCC(C)(C)[NH-]       98.1
C=CCC(C)(C)C([NH])=O  C=CCC(C)(C)C([NH-])=O  286.6